Relaxed molecules: calculated positions (nm); atoms in the order of the SMILES, hydrogens last

## O=[N+]([O-])c1ccc([C@@H]2[C@@H]3CCC[C@@H]32)cc1

28
O=[N+]([O-])c1ccc([C@@H]2[C@@H]3CCC[C@@H]32)cc1
O -0.2511 0.3998 -0.1622
N -0.2263 0.2948 -0.2196
O -0.2799 0.2577 -0.3230
C -0.1249 0.2071 -0.1601
C -0.0623 0.2469 -0.0429
C 0.0335 0.1632 0.0124
C 0.0662 0.0415 -0.0478
C 0.1716 -0.0457 0.0107
C 0.1530 -0.1923 0.0410
C 0.0126 -0.2482 0.0512
C -0.0636 -0.1524 0.1444
C 0.0436 -0.0878 0.2337
C 0.1722 -0.0933 0.1538
C 0.0019 0.0054 -0.1664
C -0.0943 0.0876 -0.2234
H -0.0887 0.3411 0.0023
H 0.0836 0.1921 0.1037
H 0.2706 -0.0222 -0.0268
H 0.2329 -0.2591 0.0123
H 0.0188 -0.3476 0.0958
H -0.0370 -0.2590 -0.0453
H -0.1392 -0.2045 0.2029
H -0.1150 -0.0763 0.0862
H 0.0157 0.0131 0.2641
H 0.0577 -0.1464 0.3247
H 0.2660 -0.0882 0.2071
H 0.0275 -0.0882 -0.2140
H -0.1450 0.0611 -0.3148

Bonds of each atom but hydrogen, with their lengths:
O1: N2 0.1222
N2: O1 0.1222, O3 0.1222, C4 0.1467
O3: N2 0.1222
C4: N2 0.1467, C5 0.1387, C15 0.1386
C5: C4 0.1387, C6 0.1387, H16 0.1078
C6: C5 0.1387, C7 0.1397, H17 0.1081
C7: C6 0.1397, C8 0.1488, C14 0.1397
C8: C7 0.1488, C9 0.1508, C13 0.1508, H18 0.1084
C9: C8 0.1508, C10 0.1515, C13 0.1513, H19 0.1080
C10: C9 0.1515, C11 0.1539, H20 0.1091, H21 0.1090
C11: C10 0.1539, C12 0.1538, H22 0.1089, H23 0.1087
C12: C11 0.1538, C13 0.1515, H24 0.1090, H25 0.1092
C13: C8 0.1508, C9 0.1513, C12 0.1515, H26 0.1080
C14: C7 0.1397, C15 0.1388, H27 0.1081
C15: C4 0.1386, C14 0.1388, H28 0.1078

Double bond: O1=N2
Aromatic bonds: C4:C5, C4:C15, C5:C6, C6:C7, C7:C14, C14:C15

Angles: O1–N2–O3 125°, O1–N2–C4 118°, O3–N2–C4 118°, N2–C4–C5 119°, N2–C4–C15 119°, C5–C4–C15 122°, C4–C5–C6 118°, C5–C6–C7 121°, C6–C7–C8 120°, C6–C7–C14 119°, C8–C7–C14 121°, C7–C8–C9 124°, C7–C8–C13 124°, C9–C8–C13 60°, C8–C9–C10 119°, C8–C9–C13 60°, C10–C9–C13 108°, C9–C10–C11 106°, C10–C11–C12 106°, C11–C12–C13 106°, C8–C13–C9 60°, C8–C13–C12 119°, C9–C13–C12 108°, C7–C14–C15 121°, C4–C15–C14 118°

## NC(=O)N[C@@H](Oc1ccccc1)C(=O)O

25
NC(=O)N[C@@H](Oc1ccccc1)C(=O)O
N -0.1549 -0.2512 -0.2241
C -0.1440 -0.1259 -0.1703
O -0.2392 -0.0655 -0.1247
N -0.0152 -0.0771 -0.1660
C 0.0106 0.0581 -0.1301
O 0.1072 0.0706 -0.0280
C 0.0691 0.0443 0.1015
C 0.1704 0.0578 0.1961
C 0.1429 0.0354 0.3300
C 0.0144 -0.0007 0.3703
C -0.0853 -0.0142 0.2749
C -0.0594 0.0078 0.1396
C 0.0747 0.1316 -0.2475
O 0.1234 0.0766 -0.3427
O 0.0706 0.2640 -0.2308
H -0.2489 -0.2803 -0.2437
H -0.0830 -0.2870 -0.2841
H 0.0552 -0.1205 -0.2233
H -0.0838 0.1053 -0.1029
H 0.2692 0.0862 0.1628
H 0.2217 0.0464 0.4030
H -0.0071 -0.0182 0.4747
H -0.1852 -0.0427 0.3047
H -0.1390 -0.0047 0.0676
H 0.1153 0.3034 -0.3069

Bonds of each atom but hydrogen, with their lengths:
N1: C2 0.1368, H16 0.1003, H17 0.1003
C2: N1 0.1368, O3 0.1216, N4 0.1378
O3: C2 0.1216
N4: C2 0.1378, C5 0.1422, H18 0.1006
C5: N4 0.1422, O6 0.1411, C13 0.1526, H19 0.1090
O6: C5 0.1411, C7 0.1375
C7: O6 0.1375, C8 0.1393, C12 0.1389
C8: C7 0.1393, C9 0.1385, H20 0.1081
C9: C8 0.1385, C10 0.1394, H21 0.1080
C10: C9 0.1394, C11 0.1386, H22 0.1080
C11: C10 0.1386, C12 0.1395, H23 0.1081
C12: C7 0.1389, C11 0.1395, H24 0.1081
C13: C5 0.1526, O14 0.1202, O15 0.1335
O14: C13 0.1202
O15: C13 0.1335, H25 0.0967

Double bonds: C2=O3, C13=O14
Aromatic bonds: C7:C8, C7:C12, C8:C9, C9:C10, C10:C11, C11:C12

Angles: N1–C2–O3 123°, N1–C2–N4 114°, O3–C2–N4 123°, C2–N4–C5 121°, N4–C5–O6 113°, N4–C5–C13 110°, O6–C5–C13 103°, C5–O6–C7 118°, O6–C7–C8 115°, O6–C7–C12 124°, C8–C7–C12 121°, C7–C8–C9 120°, C8–C9–C10 120°, C9–C10–C11 119°, C10–C11–C12 121°, C7–C12–C11 119°, C5–C13–O14 124°, C5–C13–O15 112°, O14–C13–O15 124°

## FC(F)(F)Oc1cc(OC(F)(F)F)[nH]n1

17
FC(F)(F)Oc1cc(OC(F)(F)F)[nH]n1
F -0.0200 -0.3726 0.0200
C 0.0635 -0.3138 0.1044
F 0.1696 -0.3913 0.1193
F 0.0031 -0.3022 0.2217
O 0.1093 -0.1947 0.0575
C 0.0199 -0.0948 0.0321
C 0.0611 0.0304 -0.0179
C -0.0584 0.0970 -0.0278
O -0.0954 0.2216 -0.0685
C 0.0030 0.3059 -0.1097
F 0.0690 0.2576 -0.2142
F -0.0550 0.4187 -0.1438
F 0.0913 0.3297 -0.0136
N -0.1566 0.0155 0.0133
N -0.1095 -0.1059 0.0514
H 0.1601 0.0638 -0.0417
H -0.2548 0.0350 0.0176

Bonds of each atom but hydrogen, with their lengths:
F1: C2 0.1325
C2: F1 0.1325, F3 0.1322, F4 0.1324, O5 0.1359
F3: C2 0.1322
F4: C2 0.1324
O5: C2 0.1359, C6 0.1364
C6: O5 0.1364, C7 0.1410, N15 0.1313
C7: C6 0.1410, C8 0.1372, H16 0.1072
C8: C7 0.1372, O9 0.1362, N14 0.1341
O9: C8 0.1362, C10 0.1360
C10: O9 0.1360, F11 0.1327, F12 0.1313, F13 0.1327
F11: C10 0.1327
F12: C10 0.1313
F13: C10 0.1327
N14: C8 0.1341, N15 0.1357, H17 0.1002
N15: C6 0.1313, N14 0.1357

Aromatic bonds: C6:C7, C6:N15, C7:C8, C8:N14, N14:N15

Angles: F1–C2–F3 109°, F1–C2–F4 108°, F1–C2–O5 112°, F3–C2–F4 109°, F3–C2–O5 106°, F4–C2–O5 112°, C2–O5–C6 119°, O5–C6–C7 122°, O5–C6–N15 124°, C7–C6–N15 115°, C6–C7–C8 102°, C7–C8–O9 135°, C7–C8–N14 109°, O9–C8–N14 117°, C8–O9–C10 117°, O9–C10–F11 112°, O9–C10–F12 107°, O9–C10–F13 112°, F11–C10–F12 109°, F11–C10–F13 108°, F12–C10–F13 109°, C8–N14–N15 112°, C6–N15–N14 103°

## C[C@@H](Cc1ccccc1)C(=O)N=[N+]=[N-]

25
C[C@@H](Cc1ccccc1)C(=O)N=[N+]=[N-]
C -0.2625 -0.1620 0.0519
C -0.1290 -0.1003 0.0099
C -0.1257 0.0502 0.0378
C -0.0011 0.1160 -0.0149
C 0.0060 0.1567 -0.1482
C 0.1219 0.2137 -0.1994
C 0.2330 0.2306 -0.1175
C 0.2272 0.1904 0.0154
C 0.1109 0.1335 0.0663
C -0.0191 -0.1699 0.0863
O 0.0107 -0.1462 0.2008
N 0.0431 -0.2718 0.0087
N 0.1317 -0.3318 0.0737
N 0.2130 -0.3903 0.1244
H -0.3438 -0.1156 -0.0038
H -0.2796 -0.1456 0.1582
H -0.2645 -0.2691 0.0326
H -0.1123 -0.1184 -0.0964
H -0.2137 0.0947 -0.0090
H -0.1341 0.0657 0.1455
H -0.0806 0.1442 -0.2122
H 0.1254 0.2451 -0.3027
H 0.3234 0.2750 -0.1570
H 0.3131 0.2036 0.0798
H 0.1067 0.1019 0.1697

Bonds of each atom but hydrogen, with their lengths:
C1: C2 0.1529, H15 0.1089, H16 0.1089, H17 0.1088
C2: C1 0.1529, C3 0.1531, C10 0.1509, H18 0.1091
C3: C2 0.1531, C4 0.1504, H19 0.1092, H20 0.1091
C4: C3 0.1504, C5 0.1396, C9 0.1394
C5: C4 0.1396, C6 0.1389, H21 0.1084
C6: C5 0.1389, C7 0.1391, H22 0.1080
C7: C6 0.1391, C8 0.1390, H23 0.1082
C8: C7 0.1390, C9 0.1391, H24 0.1082
C9: C4 0.1394, C8 0.1391, H25 0.1082
C10: C2 0.1509, O11 0.1207, N12 0.1424
O11: C10 0.1207
N12: C10 0.1424, N13 0.1252
N13: N12 0.1252, N14 0.1123
N14: N13 0.1123

Double bonds: C10=O11, N12=N13, N13=N14
Aromatic bonds: C4:C5, C4:C9, C5:C6, C6:C7, C7:C8, C8:C9

Angles: C1–C2–C3 111°, C1–C2–C10 108°, C3–C2–C10 110°, C2–C3–C4 113°, C3–C4–C5 120°, C3–C4–C9 121°, C5–C4–C9 119°, C4–C5–C6 121°, C5–C6–C7 120°, C6–C7–C8 120°, C7–C8–C9 120°, C4–C9–C8 121°, C2–C10–O11 125°, C2–C10–N12 112°, O11–C10–N12 123°, C10–N12–N13 112°, N12–N13–N14 175°

## N#C[C@@H]1CCN([N+](=O)[O-])C(=O)C1

19
N#C[C@@H]1CCN([N+](=O)[O-])C(=O)C1
N 0.2455 -0.3171 -0.0020
C 0.1637 -0.2368 0.0136
C 0.0615 -0.1335 0.0307
C -0.0042 -0.0982 -0.1026
C -0.1125 0.0053 -0.0805
N -0.0550 0.1233 -0.0144
N -0.1431 0.2358 -0.0121
O -0.0928 0.3423 0.0131
O -0.2592 0.2129 -0.0402
C 0.0255 0.1080 0.1013
O 0.0213 0.1823 0.1953
C 0.1229 -0.0075 0.0921
H -0.0144 -0.1735 0.0984
H 0.0714 -0.0599 -0.1712
H -0.0490 -0.1866 -0.1478
H -0.1941 -0.0355 -0.0207
H -0.1540 0.0380 -0.1753
H 0.2062 0.0258 0.0298
H 0.1605 -0.0253 0.1924

Bonds of each atom but hydrogen, with their lengths:
N1: C2 0.1157
C2: N1 0.1157, C3 0.1463
C3: C2 0.1463, C4 0.1527, C12 0.1530, H13 0.1093
C4: C3 0.1527, C5 0.1514, H14 0.1090, H15 0.1089
C5: C4 0.1514, N6 0.1470, H16 0.1091, H17 0.1085
N6: C5 0.1470, N7 0.1429, C10 0.1418
N7: N6 0.1429, O8 0.1204, O9 0.1216
O8: N7 0.1204
O9: N7 0.1216
C10: N6 0.1418, O11 0.1199, C12 0.1514
O11: C10 0.1199
C12: C3 0.1530, C10 0.1514, H18 0.1092, H19 0.1086

Double bonds: N7=O8, C10=O11
Triple bond: N1#C2

Angles: N1–C2–C3 179°, C2–C3–C4 111°, C2–C3–C12 110°, C4–C3–C12 109°, C3–C4–C5 110°, C4–C5–N6 110°, C5–N6–N7 113°, C5–N6–C10 120°, N7–N6–C10 115°, N6–N7–O8 116°, N6–N7–O9 116°, O8–N7–O9 128°, N6–C10–O11 124°, N6–C10–C12 113°, O11–C10–C12 123°, C3–C12–C10 113°

## C=C[C@@H](CO)S/C=C\[N+](=O)[O-]

20
C=C[C@@H](CO)S/C=C\[N+](=O)[O-]
C 0.1827 0.1590 -0.1206
C 0.0887 0.0764 -0.1667
C 0.0636 -0.0622 -0.1168
C 0.1658 -0.1153 -0.0173
O 0.1447 -0.2511 0.0132
S -0.1069 -0.0798 -0.0506
C -0.1023 0.0442 0.0692
C -0.1960 0.0747 0.1599
N -0.3191 0.0020 0.1703
O -0.3398 -0.0881 0.0892
O -0.3958 0.0347 0.2601
H 0.1943 0.2579 -0.1625
H 0.2512 0.1306 -0.0419
H 0.0225 0.1100 -0.2456
H 0.0606 -0.1312 -0.2015
H 0.1654 -0.0539 0.0735
H 0.2652 -0.1089 -0.0613
H 0.0559 -0.2599 0.0492
H -0.0134 0.1061 0.0688
H -0.1873 0.1544 0.2315

Bonds of each atom but hydrogen, with their lengths:
C1: C2 0.1334, H12 0.1080, H13 0.1081
C2: C1 0.1334, C3 0.1494, H14 0.1083
C3: C2 0.1494, C4 0.1522, S6 0.1837, H15 0.1093
C4: C3 0.1522, O5 0.1408, H16 0.1096, H17 0.1089
O5: C4 0.1408, H18 0.0962
S6: C3 0.1837, C7 0.1725
C7: S6 0.1725, C8 0.1339, H19 0.1083
C8: C7 0.1339, N9 0.1433, H20 0.1075
N9: C8 0.1433, O10 0.1230, O11 0.1225
O10: N9 0.1230
O11: N9 0.1225

Double bonds: C1=C2, C7=C8, N9=O10

Angles: C1–C2–C3 125°, C2–C3–C4 115°, C2–C3–S6 111°, C4–C3–S6 111°, C3–C4–O5 112°, C3–S6–C7 99°, S6–C7–C8 128°, C7–C8–N9 122°, C8–N9–O10 118°, C8–N9–O11 117°, O10–N9–O11 125°

## CC(=O)NCC(=O)/C=C(/O)C(F)(F)F

22
CC(=O)NCC(=O)/C=C(/O)C(F)(F)F
C -0.3523 0.2468 0.0134
C -0.2026 0.2442 0.0313
O -0.1387 0.3427 0.0641
N -0.1423 0.1251 0.0079
C -0.0007 0.1107 0.0218
C 0.0391 -0.0327 -0.0050
O -0.0439 -0.1166 -0.0342
C 0.1833 -0.0582 0.0070
C 0.2451 -0.1760 -0.0094
O 0.3786 -0.1828 0.0045
C 0.1767 -0.3081 -0.0441
F 0.1174 -0.3048 -0.1622
F 0.2709 -0.4050 -0.0506
F 0.0896 -0.3458 0.0480
H -0.3971 0.2875 0.1037
H -0.3943 0.1487 -0.0071
H -0.3759 0.3140 -0.0688
H -0.1940 0.0426 -0.0176
H 0.0326 0.1390 0.1221
H 0.0534 0.1761 -0.0473
H 0.2468 0.0258 0.0316
H 0.4082 -0.2734 -0.0091

Bonds of each atom but hydrogen, with their lengths:
C1: C2 0.1508, H15 0.1087, H16 0.1087, H17 0.1088
C2: C1 0.1508, O3 0.1219, N4 0.1355
O3: C2 0.1219
N4: C2 0.1355, C5 0.1430, H18 0.1006
C5: N4 0.1430, C6 0.1512, H19 0.1094, H20 0.1094
C6: C5 0.1512, O7 0.1216, C8 0.1469
O7: C6 0.1216
C8: C6 0.1469, C9 0.1340, H21 0.1081
C9: C8 0.1340, O10 0.1344, C11 0.1528
O10: C9 0.1344, H22 0.0963
C11: C9 0.1528, F12 0.1322, F13 0.1353, F14 0.1323
F12: C11 0.1322
F13: C11 0.1353
F14: C11 0.1323

Double bonds: C2=O3, C6=O7, C8=C9

Angles: C1–C2–O3 123°, C1–C2–N4 116°, O3–C2–N4 122°, C2–N4–C5 121°, N4–C5–C6 110°, C5–C6–O7 121°, C5–C6–C8 114°, O7–C6–C8 125°, C6–C8–C9 127°, C8–C9–O10 119°, C8–C9–C11 126°, O10–C9–C11 115°, C9–C11–F12 112°, C9–C11–F13 109°, C9–C11–F14 113°, F12–C11–F13 107°, F12–C11–F14 110°, F13–C11–F14 107°

## C=C[C@@H](C(N)=O)c1ccccc1

23
C=C[C@@H](C(N)=O)c1ccccc1
C 0.2445 -0.0911 0.0966
C 0.1526 -0.0352 0.1750
C 0.0082 -0.0136 0.1374
C -0.0427 0.1169 0.2009
N -0.1482 0.1752 0.1386
O 0.0036 0.1601 0.3046
C -0.0199 -0.0251 -0.0102
C -0.1034 -0.1250 -0.0595
C -0.1300 -0.1348 -0.1959
C -0.0730 -0.0443 -0.2845
C 0.0109 0.0559 -0.2362
C 0.0373 0.0652 -0.1003
H 0.3455 -0.1052 0.1325
H 0.2222 -0.1238 -0.0040
H 0.1778 -0.0029 0.2751
H -0.0504 -0.0908 0.1888
H -0.1755 0.1478 0.0461
H -0.1818 0.2619 0.1763
H -0.1480 -0.1958 0.0092
H -0.1949 -0.2130 -0.2326
H -0.0935 -0.0515 -0.3904
H 0.0557 0.1266 -0.3046
H 0.1032 0.1426 -0.0631

Bonds of each atom but hydrogen, with their lengths:
C1: C2 0.1331, H13 0.1081, H14 0.1081
C2: C1 0.1331, C3 0.1508, H15 0.1082
C3: C2 0.1508, C4 0.1538, C7 0.1507, H16 0.1097
C4: C3 0.1538, N5 0.1357, O6 0.1215
N5: C4 0.1357, H17 0.1003, H18 0.1003
O6: C4 0.1215
C7: C3 0.1507, C8 0.1392, C12 0.1398
C8: C7 0.1392, C9 0.1393, H19 0.1083
C9: C8 0.1393, C10 0.1389, H20 0.1080
C10: C9 0.1389, C11 0.1393, H21 0.1081
C11: C10 0.1393, C12 0.1388, H22 0.1081
C12: C7 0.1398, C11 0.1388, H23 0.1082

Double bonds: C1=C2, C4=O6
Aromatic bonds: C7:C8, C7:C12, C8:C9, C9:C10, C10:C11, C11:C12

Angles: C1–C2–C3 125°, C2–C3–C4 110°, C2–C3–C7 114°, C4–C3–C7 114°, C3–C4–N5 116°, C3–C4–O6 122°, N5–C4–O6 122°, C3–C7–C8 121°, C3–C7–C12 120°, C8–C7–C12 119°, C7–C8–C9 121°, C8–C9–C10 120°, C9–C10–C11 120°, C10–C11–C12 120°, C7–C12–C11 121°